**Calculated bonds broken and formed (gas phase, 298.15 K, bond dissociation enthalpies in kJ/mol, ±2 kJ/mol)**

CSc1cccc(NCCl)c1 + [H][H] (hydrogen) -> C (methane) + Sc1cccc(NCCl)c1
Broken: C-S in CSc1cccc(NCCl)c1 282.4, H-H in [H][H] (hydrogen) 435.4
Formed: C-H in C (methane) 438.0, S-H in Sc1cccc(NCCl)c1 337.1
ΔH = 717.8 - 775.1 = -57.3 kJ/mol

ClCc1nccnn1 + ClCl (chlorine) -> Cl (hydrogen chloride) + ClC(Cl)c1nccnn1
Broken: H-C in ClCc1nccnn1 368.9, Cl-Cl in ClCl (chlorine) 242.0
Formed: H-Cl in Cl (hydrogen chloride) 431.1, C-Cl in ClC(Cl)c1nccnn1 282.2
ΔH = 610.9 - 713.3 = -102.4 kJ/mol

O=C(O)CCC=C=Cc1ccc([N+](=O)[O-])cc1 + Br (hydrogen bromide) -> O=[N+]([O-])c1ccc(C=C=CBr)cc1 + CCC(=O)O (propionic acid)
Broken: C-C in O=C(O)CCC=C=Cc1ccc([N+](=O)[O-])cc1 311.0, Br-H in Br (hydrogen bromide) 364.7
Formed: C-Br in O=[N+]([O-])c1ccc(C=C=CBr)cc1 213.6, C-H in CCC(=O)O (propionic acid) 426.3
ΔH = 675.7 - 639.9 = 35.8 kJ/mol

NCc1ccnc([N+](=O)[O-])c1 + CCl (chloromethane) -> C (methane) + NCc1cc([N+](=O)[O-])ncc1Cl
Broken: H-C in NCc1ccnc([N+](=O)[O-])c1 478.7, C-Cl in CCl (chloromethane) 349.7
Formed: H-C in C (methane) 438.0, C-Cl in NCc1cc([N+](=O)[O-])ncc1Cl 405.7
ΔH = 828.4 - 843.7 = -15.3 kJ/mol

CC(=O)NCOC(C)=O + BrBr (bromine) -> CC(=O)OBr + CC(=O)NCBr
Broken: O-C in CC(=O)NCOC(C)=O 360.7, Br-Br in BrBr (bromine) 192.5
Formed: O-Br in CC(=O)OBr 177.8, C-Br in CC(=O)NCBr 269.9
ΔH = 553.2 - 447.7 = 105.5 kJ/mol